Relaxed molecules: calculated positions (Å); atoms in the order of the SMILES, hydrogens last

atom x y z
C1 3.80 -3.45 1.80
C2 3.29 -2.36 2.34
F3 3.69 -1.94 3.56
C4 2.27 -1.42 1.79
O5 1.88 -1.88 0.52
C6 0.91 -1.14 -0.10
C7 0.32 -0.04 0.36
C8 -0.73 0.68 -0.37
C9 -0.96 2.03 -0.10
C10 -1.94 2.75 -0.77
C11 -2.73 2.14 -1.75
N12 -3.67 2.88 -2.47
C13 -2.52 0.79 -2.02
C14 -1.55 0.07 -1.33
H15 3.46 -3.75 0.82
H16 4.54 -4.03 2.32
H17 1.41 -1.38 2.47
H18 2.69 -0.42 1.73
H19 0.67 -1.58 -1.06
H20 0.62 0.39 1.30
H21 -0.36 2.53 0.65
H22 -2.08 3.80 -0.55
H23 -4.42 2.32 -2.85
H24 -4.03 3.68 -1.98
H25 -3.13 0.29 -2.76
H26 -1.44 -0.99 -1.54

Bonds of each atom but hydrogen, with their lengths:
C1: C2 1.32, H15 1.08, H16 1.07
C2: C1 1.32, F3 1.35, C4 1.49
F3: C2 1.35
C4: C2 1.49, O5 1.41, H17 1.10, H18 1.09
O5: C4 1.41, C6 1.37
C6: O5 1.37, C7 1.33, H19 1.08
C7: C6 1.33, C8 1.47, H20 1.08
C8: C7 1.47, C9 1.40, C14 1.40
C9: C8 1.40, C10 1.39, H21 1.08
C10: C9 1.39, C11 1.40, H22 1.08
C11: C10 1.40, N12 1.40, C13 1.39
N12: C11 1.40, H23 1.01, H24 1.00
C13: C11 1.39, C14 1.39, H25 1.08
C14: C8 1.40, C13 1.39, H26 1.09

Double bonds: C1=C2, C6=C7
Aromatic bonds: C8:C9, C8:C14, C9:C10, C10:C11, C11:C13, C13:C14

C6=C7 E: O5 and C8 on opposite sides

SMILES: C=C(F)CO/C=C/c1ccc(N)cc1

---

atom x y z
C1 -2.04 2.38 0.32
C2 -1.02 1.53 0.48
C3 -0.47 0.72 -0.60
C4 0.53 -0.11 -0.45
C5 1.52 -0.95 -0.29
C6 1.37 -2.40 0.08
H7 -2.42 2.96 1.14
H8 -2.51 2.51 -0.65
H9 -0.57 1.40 1.46
H10 -0.92 0.83 -1.58
H11 2.53 -0.58 -0.43
H12 1.79 -3.04 -0.70
H13 1.89 -2.62 1.01
H14 0.32 -2.65 0.20

Bonds of each atom but hydrogen, with their lengths:
C1: C2 1.34, H7 1.07, H8 1.09
C2: C1 1.34, C3 1.46, H9 1.09
C3: C2 1.46, C4 1.31, H10 1.08
C4: C3 1.31, C5 1.31
C5: C4 1.31, C6 1.50, H11 1.08
C6: C5 1.50, H12 1.09, H13 1.09, H14 1.09

Double bonds: C1=C2, C3=C4, C4=C5

SMILES: C=CC=C=CC

---

atom x y z
O1 -0.52 0.93 2.07
N2 -1.26 0.10 1.57
O3 -1.95 -0.70 2.19
C4 -1.35 0.03 0.11
C5 -0.85 1.18 -0.70
C6 -0.06 -0.10 -0.69
C7 1.26 -0.17 -0.03
C8 2.22 -0.99 -0.43
F9 2.06 -1.81 -1.48
H10 -2.20 -0.56 -0.19
H11 -0.44 2.00 -0.13
H12 -1.41 1.44 -1.58
H13 -0.17 -0.74 -1.55
H14 1.46 0.46 0.82
H15 3.20 -1.06 0.01

Bonds of each atom but hydrogen, with their lengths:
O1: N2 1.22
N2: O1 1.22, O3 1.22, C4 1.46
O3: N2 1.22
C4: N2 1.46, C5 1.49, C6 1.52, H10 1.08
C5: C4 1.49, C6 1.50, H11 1.08, H12 1.07
C6: C4 1.52, C5 1.50, C7 1.48, H13 1.08
C7: C6 1.48, C8 1.32, H14 1.08
C8: C7 1.32, F9 1.34, H15 1.08
F9: C8 1.34

Double bonds: O1=N2, C7=C8

C7=C8 Z: C6 and F9 on the same side

SMILES: O=[N+]([O-])[C@H]1C[C@H]1/C=C\F

---

atom x y z
C1 1.32 3.92 -0.63
C2 1.16 2.60 -0.64
O3 -0.08 2.04 -0.72
C4 -0.15 0.67 -0.44
C5 -1.44 0.16 -0.99
C6 -1.72 -1.15 -1.05
S7 -0.67 -2.39 -0.41
C8 -1.21 -3.78 -1.42
O9 -0.15 0.46 0.98
C10 1.02 0.10 1.55
C11 0.83 -0.14 3.02
O12 2.06 -0.02 0.96
H13 0.47 4.58 -0.66
H14 2.31 4.33 -0.60
H15 1.99 1.90 -0.60
H16 0.71 0.14 -0.85
H17 -2.15 0.89 -1.33
H18 -2.67 -1.49 -1.46
H19 -0.67 -4.65 -1.06
H20 -2.27 -3.95 -1.30
H21 -0.96 -3.62 -2.47
H22 0.43 0.76 3.48
H23 1.77 -0.42 3.47
H24 0.10 -0.94 3.16

Bonds of each atom but hydrogen, with their lengths:
C1: C2 1.33, H13 1.08, H14 1.07
C2: C1 1.33, O3 1.36, H15 1.09
O3: C2 1.36, C4 1.40
C4: O3 1.40, C5 1.49, O9 1.44, H16 1.09
C5: C4 1.49, C6 1.34, H17 1.07
C6: C5 1.34, S7 1.75, H18 1.09
S7: C6 1.75, C8 1.80
C8: S7 1.80, H19 1.09, H20 1.08, H21 1.09
O9: C4 1.44, C10 1.35
C10: O9 1.35, C11 1.50, O12 1.20
C11: C10 1.50, H22 1.09, H23 1.08, H24 1.09
O12: C10 1.20

Double bonds: C1=C2, C5=C6, C10=O12

C4 [C@H]: H16, C5, O9 anticlockwise seen from O3
C5=C6 Z: C4 and S7 on the same side

SMILES: C=CO[C@H](/C=C\SC)OC(C)=O

---

atom x y z
C1 -0.28 0.48 -2.63
S2 -0.34 -1.01 -1.68
O3 -0.53 -2.11 -2.57
O4 -1.26 -0.80 -0.59
C5 1.31 -1.15 -0.99
C6 1.71 0.04 -0.17
C7 1.19 0.27 1.01
C8 0.56 0.46 2.14
C9 -0.79 1.14 2.20
N10 -1.91 0.22 2.38
H11 -0.05 1.31 -1.97
H12 0.47 0.37 -3.41
H13 -1.27 0.59 -3.06
H14 1.98 -1.33 -1.83
H15 1.24 -2.07 -0.40
H16 2.43 0.73 -0.60
H17 0.98 0.06 3.06
H18 -0.79 1.86 3.02
H19 -0.95 1.69 1.28
H20 -1.80 -0.32 3.22
H21 -1.93 -0.43 1.60

Bonds of each atom but hydrogen, with their lengths:
C1: S2 1.77, H11 1.09, H12 1.09, H13 1.08
S2: C1 1.77, O3 1.43, O4 1.44, C5 1.79
O3: S2 1.43
O4: S2 1.44
C5: S2 1.79, C6 1.50, H14 1.09, H15 1.10
C6: C5 1.50, C7 1.31, H16 1.09
C7: C6 1.31, C8 1.31
C8: C7 1.31, C9 1.51, H17 1.09
C9: C8 1.51, N10 1.46, H18 1.09, H19 1.08
N10: C9 1.46, H20 1.00, H21 1.02

Double bonds: S2=O3, S2=O4, C6=C7, C7=C8

SMILES: CS(=O)(=O)CC=C=CCN

---

atom x y z
C1 0.83 2.19 1.09
O2 1.06 1.00 0.34
C3 0.08 0.62 -0.51
Br4 0.07 1.94 -2.11
C5 0.43 -0.73 -1.11
C6 0.25 -1.86 -0.11
C7 1.17 -1.94 1.07
O8 -0.63 -2.68 -0.28
O9 -1.13 0.70 0.11
C10 -2.27 0.25 -0.62
H11 0.60 3.02 0.41
H12 1.75 2.39 1.62
H13 0.01 2.06 1.79
H14 -0.21 -0.93 -1.97
H15 1.47 -0.67 -1.44
H16 0.94 -1.12 1.76
H17 2.21 -1.79 0.76
H18 1.05 -2.89 1.57
H19 -2.34 0.80 -1.56
H20 -2.22 -0.82 -0.80
H21 -3.12 0.48 0.00

Bonds of each atom but hydrogen, with their lengths:
C1: O2 1.43, H11 1.10, H12 1.08, H13 1.09
O2: C1 1.43, C3 1.35
C3: O2 1.35, Br4 2.07, C5 1.52, O9 1.36
Br4: C3 2.07
C5: C3 1.52, C6 1.52, H14 1.09, H15 1.09
C6: C5 1.52, C7 1.50, O8 1.21
C7: C6 1.50, H16 1.10, H17 1.10, H18 1.08
O8: C6 1.21
O9: C3 1.36, C10 1.43
C10: O9 1.43, H19 1.09, H20 1.09, H21 1.08

Double bond: C6=O8

SMILES: COC(Br)(CC(C)=O)OC

---

atom x y z
O1 -1.82 -1.70 -2.89
C2 -1.58 -0.99 -1.96
O3 -2.35 0.07 -1.64
C4 -1.77 0.80 -0.54
C5 -0.86 -0.20 0.17
C6 0.23 0.47 0.98
C7 -0.19 1.27 2.24
C8 1.08 0.75 2.94
C9 1.13 -0.39 1.90
C10 -0.41 -1.09 -0.99
C11 0.88 -0.64 -1.63
C12 1.11 -0.62 -3.07
O13 0.83 0.59 -2.35
H14 -2.58 1.17 0.07
H15 -1.20 1.63 -0.96
H16 -1.47 -0.80 0.85
H17 0.85 1.10 0.34
H18 -0.32 2.34 2.15
H19 -1.09 0.84 2.69
H20 1.92 1.43 2.81
H21 1.01 0.47 3.99
H22 2.10 -0.71 1.52
H23 0.58 -1.27 2.25
H24 -0.30 -2.14 -0.70
H25 1.75 -0.73 -0.99
H26 2.13 -0.69 -3.44
H27 0.33 -0.95 -3.74

Bonds of each atom but hydrogen, with their lengths:
O1: C2 1.19
C2: O1 1.19, O3 1.35, C10 1.52
O3: C2 1.35, C4 1.44
C4: O3 1.44, C5 1.53, H14 1.08, H15 1.09
C5: C4 1.53, C6 1.51, C10 1.53, H16 1.09
C6: C5 1.51, C7 1.55, C9 1.55, H17 1.09
C7: C6 1.55, C8 1.54, H18 1.08, H19 1.09
C8: C7 1.54, C9 1.54, H20 1.09, H21 1.09
C9: C6 1.55, C8 1.54, H22 1.09, H23 1.10
C10: C2 1.52, C5 1.53, C11 1.51, H24 1.09
C11: C10 1.51, C12 1.46, O13 1.43, H25 1.08
C12: C11 1.46, O13 1.44, H26 1.09, H27 1.08
O13: C11 1.43, C12 1.44

Double bond: O1=C2

C5 [C@H]: H16, C6, C10 anticlockwise seen from C4

SMILES: O=C1OC[C@H](C2CCC2)[C@@H]1[C@H]1CO1

---

atom x y z
C1 0.74 2.79 -2.82
O2 -0.35 2.08 -3.41
C3 -0.81 1.03 -2.71
C4 -1.96 0.36 -3.40
N5 -0.29 0.71 -1.59
C6 -0.85 -0.43 -0.90
C7 -0.22 -0.64 0.45
C8 -0.68 -1.68 1.26
C9 -0.12 -1.92 2.51
C10 0.91 -1.10 2.96
C11 1.48 -1.35 4.33
F12 0.59 -1.05 5.29
F13 2.58 -0.63 4.56
F14 1.80 -2.64 4.50
C15 1.37 -0.05 2.18
C16 0.81 0.17 0.92
H17 0.97 3.59 -3.51
H18 0.45 3.18 -1.84
H19 1.59 2.13 -2.68
H20 -1.76 -0.70 -3.53
H21 -2.86 0.46 -2.80
H22 -2.12 0.81 -4.37
H23 -0.71 -1.34 -1.49
H24 -1.93 -0.31 -0.76
H25 -1.48 -2.32 0.90
H26 -0.48 -2.73 3.12
H27 2.17 0.58 2.53
H28 1.16 0.98 0.30

Bonds of each atom but hydrogen, with their lengths:
C1: O2 1.43, H17 1.08, H18 1.09, H19 1.09
O2: C1 1.43, C3 1.34
C3: O2 1.34, C4 1.50, N5 1.28
C4: C3 1.50, H20 1.09, H21 1.09, H22 1.08
N5: C3 1.28, C6 1.45
C6: N5 1.45, C7 1.50, H23 1.09, H24 1.10
C7: C6 1.50, C8 1.40, C16 1.39
C8: C7 1.40, C9 1.39, H25 1.09
C9: C8 1.39, C10 1.39, H26 1.08
C10: C9 1.39, C11 1.50, C15 1.39
C11: C10 1.50, F12 1.34, F13 1.33, F14 1.34
F12: C11 1.34
F13: C11 1.33
F14: C11 1.34
C15: C10 1.39, C16 1.40, H27 1.08
C16: C7 1.39, C15 1.40, H28 1.08

Double bond: C3=N5
Aromatic bonds: C7:C8, C7:C16, C8:C9, C9:C10, C10:C15, C15:C16

C3=N5 E: O2 and C6 on opposite sides

SMILES: CO/C(C)=N/Cc1ccc(C(F)(F)F)cc1